# Computed bond strengths (isolated molecules, 298.15 K, ±0.5 kcal/mol)

## Cc1ccc(-c2cc([N+](=O)[O-])on2)cc1

| bond | radicals formed | bond dissociation enthalpy (kcal/mol) |
| --- | --- | --- |
| C-C | [CH3] + O=[N+]([O-])c1cc(-c2cc[c]cc2)no1 | 104.1 |
| C-C | Cc1cc[c]cc1 + O=[N+]([O-])c1c[c]no1 | 125.6 |
| C-H | [CH2]c1ccc(-c2cc([N+](=O)[O-])on2)cc1 + [H] | 88.9 |
| C-H | Cc1[c]cc(-c2cc([N+](=O)[O-])on2)cc1 + [H] | 113.0 |
| C-H | Cc1c[c]c(-c2cc([N+](=O)[O-])on2)cc1 + [H] | 114.2 |
| C-H | Cc1ccc(-c2[c]c([N+](=O)[O-])on2)cc1 + [H] | 122.4 |
| C-N | Cc1ccc(-c2c[c]on2)cc1 + O=[N+][O-] | 70.3 |

## Oc1cc(F)on1

| bond | radicals formed | bond dissociation enthalpy (kcal/mol) |
| --- | --- | --- |
| C-O | [OH] + Fc1c[c]no1 | 117.7 |
| C-F | Oc1c[c]on1 + [F] | 129.7 |
| O-H | [O]c1cc(F)on1 + [H] | 93.6 |
| C-H | Oc1[c]c(F)on1 + [H] | 124.0 |